# Dissociation curves (computed, isolated molecules, molecules kept rigid in the shapes that they have in contact, zero with the same shapes far apart, ±0.1 kcal/mol)

## dimethyl ether, COC and sulfur dioxide, O=S=O, O···S

distance (Å): energy (kcal/mol)
2.22: -2.6
2.42: -5.9
2.62: -6.7
2.82: -6.3
3.02: -5.5
3.32: -4.2
3.62: -3.0
4.12: -1.8
4.62: -1.1
5.62: -0.5
6.62: -0.2
8.62: -0.1

## fluoroform, FC(F)F and fluorine, FF, C···F

2.82: 0.0
3.02: -0.7
3.22: -0.8
3.42: -0.8
3.62: -0.6
3.92: -0.5
4.22: -0.3
4.72: -0.2
5.22: -0.1
6.22: 0.0
7.22: 0.0
9.22: 0.0

## C[C@@H](Cl)[S@@](C)=O and phenol, Oc1ccccc1, O···H

1.40: -5.1
1.60: -10.9
1.80: -12.1
2.00: -11.4
2.20: -10.1
2.50: -7.8
2.80: -5.9
3.30: -3.7
3.80: -2.3
4.80: -1.0
5.80: -0.5
7.80: -0.2

## C=C=CB(O)O and hydrogen chloride, Cl, C···Cl

3.15: -1.0
3.35: -2.7
3.55: -3.1
3.75: -2.9
3.95: -2.5
4.25: -1.9
4.55: -1.3
5.05: -0.7
5.55: -0.4
6.55: -0.2
7.55: -0.1
9.55: 0.0